Computed geometry (isolated molecules, Å, at the energy minimum):

19
C4H7F3N2O3
C 1.025 2.706 0.878
H -0.516 0.753 -0.645
H 2.797 0.646 -0.073
H -0.731 -2.557 0.531
H -1.792 -0.755 1.368
C 1.122 -0.411 -0.343
N -0.159 -0.183 -0.684
O 1.324 1.953 -0.222
C -1.553 -2.092 -0.016
O 1.692 -1.479 -0.404
H -1.812 -0.828 -1.730
N 1.826 0.692 0.206
F 2.077 2.910 1.651
O -2.368 -1.313 0.842
C -0.996 -1.269 -1.162
F 0.587 3.863 0.421
H -2.189 -2.881 -0.415
H -0.404 -1.904 -1.821
F 0.072 2.148 1.618
SMILES: O=C(NCCO)NOC(F)(F)F

12
C3HF3N2O3
C -1.156 -1.467 -0.459
C -0.272 1.523 -0.817
F -1.197 -2.549 -1.197
H 2.144 1.565 1.793
F -1.050 -1.790 0.815
O -0.051 -0.761 -0.905
N -0.622 2.475 -1.378
O 1.414 1.614 1.165
N 0.090 0.404 -0.153
C 1.195 0.375 0.729
O 1.771 -0.621 1.028
F -2.266 -0.769 -0.619
SMILES: N#CN(OC(F)(F)F)C(=O)O

21
C8H9NO3
C -2.397 -2.430 -2.454
H 3.023 1.863 2.177
C 1.264 -0.139 1.317
N 0.535 1.873 0.256
C -1.761 -1.851 -1.229
H -3.106 -3.195 -2.162
H 1.841 -0.605 2.104
O 1.832 3.499 1.855
O -2.005 -2.141 -0.094
C 1.965 2.141 2.178
C 1.223 1.252 1.208
C -0.149 1.134 -0.623
H -0.702 1.655 -1.392
H 0.569 -1.987 0.456
H -2.902 -1.641 -3.007
C 0.564 -0.909 0.407
H 1.581 1.958 3.186
O -0.836 -0.910 -1.588
C -0.157 -0.246 -0.578
H -1.631 -2.849 -3.102
H 1.248 3.526 1.085
SMILES: CC(=O)Oc1ccc(CO)nc1